Tautomeric equilibria, computed (isolated molecules, 298.15 K, from a machine-learned potential, ±3 kJ/mol)

{"tautomer_a": "C=CC(O)c1snnc1CN=c1cc[nH]cn1", "tautomer_b": "C=CC(O)c1snnc1CNc1ccncn1", "delta_h_a_to_b_kj_per_mol": -72, "delta_g_a_to_b_kj_per_mol": -69}
{"tautomer_a": "C=CC(O)c1snnc1CN=c1ccnc[nH]1", "tautomer_b": "C=CC(O)c1snnc1CNc1ccncn1", "delta_h_a_to_b_kj_per_mol": -48, "delta_g_a_to_b_kj_per_mol": -47}
{"tautomer_a": "CON1CCC(N(C)C)C=C1O", "tautomer_b": "CON1CCC(N(C)C)CC1=O", "delta_h_a_to_b_kj_per_mol": -74, "delta_g_a_to_b_kj_per_mol": -76}
{"tautomer_a": "CN1CCC(=CO)CC1", "tautomer_b": "CN1CCC(C=O)CC1", "delta_h_a_to_b_kj_per_mol": -33, "delta_g_a_to_b_kj_per_mol": -34}